Conformers, calculated (isolated molecules, atoms numbered as in the SMILES, hydrogens last, ±0.4 kJ/mol):

Nc1ccc([C@@H](Br)CCC2CC2)cc1

conformer  shape                                                                                          ΔE (kJ/mol)
1          H15-N1-C2-C3 -157°; C4-C5-C6-Br7 103°; C5-C6-C8-C9 64°; C6-C8-C9-C10 63°; C8-C9-C10-C11 -95°   0.0
2          H15-N1-C2-C3 -27°; C4-C5-C6-Br7 106°; C5-C6-C8-C9 173°; C6-C8-C9-C10 -61°; C8-C9-C10-C11 91°   0.3
3          H15-N1-C2-C3 -157°; C4-C5-C6-Br7 111°; C5-C6-C8-C9 62°; C6-C8-C9-C10 -179°; C8-C9-C10-C11 83°  0.5
4          H15-N1-C2-C3 -26°; C4-C5-C6-Br7 109°; C5-C6-C8-C9 62°; C6-C8-C9-C10 177°; C8-C9-C10-C11 -83°   1.6
5          H15-N1-C2-C3 -27°; C4-C5-C6-Br7 -71°; C5-C6-C8-C9 59°; C6-C8-C9-C10 60°; C8-C9-C10-C11 146°    2.0

Nc1ccc([C@@H](Br)CCc2ccco2)cc1

conformer  shape                                                                                          ΔE (kJ/mol)
1          H17-N1-C2-C3 156°; C4-C5-C6-Br7 -71°; C5-C6-C8-C9 59°; C6-C8-C9-C10 57°; C8-C9-C10-C11 -119°   0.0
2          H17-N1-C2-C3 -27°; C4-C5-C6-Br7 109°; C5-C6-C8-C9 173°; C6-C8-C9-C10 -57°; C8-C9-C10-C11 112°  1.0
3          H17-N1-C2-C3 -156°; C4-C5-C6-Br7 112°; C5-C6-C8-C9 61°; C6-C8-C9-C10 -78°; C8-C9-C10-C11 122°  3.6
4          H17-N1-C2-C3 -156°; C4-C5-C6-Br7 118°; C5-C6-C8-C9 62°; C6-C8-C9-C10 69°; C8-C9-C10-C11 102°   4.4
5          H17-N1-C2-C3 -26°; C4-C5-C6-Br7 112°; C5-C6-C8-C9 61°; C6-C8-C9-C10 177°; C8-C9-C10-C11 115°   5.0

Nc1ccc(CCC(Br)Br)cc1

conformer  shape                                                                      ΔE (kJ/mol)
1          H13-N1-C2-C3 156°; C4-C5-C6-C7 105°; C5-C6-C7-C8 -57°; C6-C7-C8-Br9 173°   0.0
2          H13-N1-C2-C3 -27°; C4-C5-C6-C7 -89°; C5-C6-C7-C8 180°; C6-C7-C8-Br9 -62°   5.1
3          H13-N1-C2-C3 156°; C4-C5-C6-C7 90°; C5-C6-C7-C8 178°; C6-C7-C8-Br9 65°     5.4
4          H13-N1-C2-C3 -27°; C4-C5-C6-C7 110°; C5-C6-C7-C8 -66°; C6-C7-C8-Br9 -52°   13.1
5          H13-N1-C2-C3 -27°; C4-C5-C6-C7 109°; C5-C6-C7-C8 -65°; C6-C7-C8-Br9 -156°  15.6

Nc1ccc(CC[C@@H](Br)CC(=O)O)cc1

conformer  shape                                                                                          ΔE (kJ/mol)
1          H16-N1-C2-C3 27°; C4-C5-C6-C7 66°; C5-C6-C7-C8 54°; C6-C7-C8-Br9 63°; C7-C8-C10-C11 70°        0.0
2          H16-N1-C2-C3 157°; C4-C5-C6-C7 80°; C5-C6-C7-C8 59°; C6-C7-C8-Br9 64°; C7-C8-C10-C11 170°      0.4
3          H16-N1-C2-C3 -28°; C4-C5-C6-C7 126°; C5-C6-C7-C8 -77°; C6-C7-C8-Br9 -68°; C7-C8-C10-C11 62°    3.4
4          H16-N1-C2-C3 156°; C4-C5-C6-C7 -89°; C5-C6-C7-C8 177°; C6-C7-C8-Br9 64°; C7-C8-C10-C11 169°    4.5
5          H16-N1-C2-C3 -156°; C4-C5-C6-C7 109°; C5-C6-C7-C8 -57°; C6-C7-C8-Br9 174°; C7-C8-C10-C11 172°  5.1

Nc1ccc(CC[C@@H](Br)CCO)cc1

conformer  shape                                                                                         ΔE (kJ/mol)
1          H15-N1-C2-C3 155°; C4-C5-C6-C7 -106°; C5-C6-C7-C8 55°; C6-C7-C8-Br9 63°; C7-C8-C10-C11 -180°  0.0
2          H15-N1-C2-C3 -27°; C4-C5-C6-C7 -104°; C5-C6-C7-C8 58°; C6-C7-C8-Br9 63°; C7-C8-C10-C11 174°   0.9
3          H15-N1-C2-C3 -27°; C4-C5-C6-C7 -101°; C5-C6-C7-C8 59°; C6-C7-C8-Br9 64°; C7-C8-C10-C11 67°    6.2
4          H15-N1-C2-C3 -27°; C4-C5-C6-C7 94°; C5-C6-C7-C8 176°; C6-C7-C8-Br9 64°; C7-C8-C10-C11 62°     8.9
5          H15-N1-C2-C3 28°; C4-C5-C6-C7 77°; C5-C6-C7-C8 59°; C6-C7-C8-Br9 63°; C7-C8-C10-C11 67°       9.5

Nc1ccc(CC[C@@H](Br)Cc2ccccc2)cc1

conformer  shape                                                                                         ΔE (kJ/mol)
1          H19-N1-C2-C3 28°; C4-C5-C6-C7 68°; C5-C6-C7-C8 57°; C6-C7-C8-Br9 69°; C7-C8-C10-C11 65°       0.0
2          H19-N1-C2-C3 28°; C4-C5-C6-C7 69°; C5-C6-C7-C8 59°; C6-C7-C8-Br9 70°; C7-C8-C10-C11 65°       0.0
3          H19-N1-C2-C3 -155°; C4-C5-C6-C7 -100°; C5-C6-C7-C8 59°; C6-C7-C8-Br9 64°; C7-C8-C10-C11 173°  3.0
4          H19-N1-C2-C3 26°; C4-C5-C6-C7 -99°; C5-C6-C7-C8 59°; C6-C7-C8-Br9 64°; C7-C8-C10-C11 -53°     5.3